# Bond dissociation enthalpies (calculated, gas phase, 298.15 K, from a machine-learned potential, ±0.5 kcal/mol)

## c1cc2cnnnc2o1

bond: radicals formed; bond dissociation enthalpy (kcal/mol)
- C-H: [c]1nnnc2occc12 + [H]; 107.7
- C-H: [c]1cc2cnnnc2o1 + [H]; 120.2
- C-H: [c]1coc2nnncc12 + [H]; 120.6

## NC(=O)CNCC1CC1

- C-N: [NH]CC(N)=O + [CH2]C1CC1; 80.4
- C-C: N[C]=O + [CH2]NCC1CC1; 81.7
- C-N: [CH2]C(N)=O + [NH]CC1CC1; 81.7
- C-H: NC(=O)[CH]NCC1CC1 + [H]; 86.0
- C-H: NC(=O)CN[CH]C1CC1 + [H]; 92.5
- C-C: [CH2]NCC(N)=O + [CH]1CC1; 92.8
- N-H: NC(=O)C[N]CC1CC1 + [H]; 94.7
- C-N: [NH2] + O=[C]CNCC1CC1; 99.5
- C-H: NC(=O)CNC[C]1CC1 + [H]; 107.3
- C-H: NC(=O)CNCC1[CH]C1 + [H]; 109.3
- N-H: [NH]C(=O)CNCC1CC1 + [H]; 115.4

## C=CCC(C)(C)C1CC1

- C-C: [CH2]C=C + C[C](C)C1CC1; 70.1
- C-C: C=CC[C](C)C1CC1 + [CH3]; 85.0
- C-H: C=C[CH]C(C)(C)C1CC1 + [H]; 85.2
- C-C: C=CC[C](C)C + [CH]1CC1; 95.2
- C-C: [CH]=C + [CH2]C(C)(C)C1CC1; 101.2
- C-H: [CH2]C(C)(CC=C)C1CC1 + [H]; 101.7
- C-H: C=CCC(C)(C)[C]1CC1 + [H]; 105.2
- C-H: C=[C]CC(C)(C)C1CC1 + [H]; 107.4
- C-H: C=CCC(C)(C)C1[CH]C1 + [H]; 108.1
- C-H: [CH]=CCC(C)(C)C1CC1 + [H]; 111.0

## CCC=NCN

- C-N: CCC=[N] + [CH2]N; 70.2
- C-N: [CH2]N=CCC + [NH2]; 76.9
- C-C: [CH3] + [CH2]C=NCN; 78.6
- C-H: CCC=N[CH]N + [H]; 79.0
- C-H: C[CH]C=NCN + [H]; 86.8
- C-C: [CH2]C + [CH]=NCN; 89.3
- C-H: CC[C]=NCN + [H]; 96.6
- N-H: CCC=NC[NH] + [H]; 100.6
- C-H: [CH2]CC=NCN + [H]; 101.3